Reaction thermochemistry, calculated (isolated molecules, 298.15 K, ±2 to 5 kJ/mol)

reaction: type | ΔH (kJ/mol) | ΔG (kJ/mol)
- COC(CS)OC + C = CCS + COCOC: exchange of groups with methane | 28.0 | 20.2
- COC(CS)OC + C = COC(C)OC + CS: exchange of groups with methane | 13.7 | 5.5
- COC(CS)OC + ClCl = COC(OC)C(S)Cl + Cl: chlorination of a saturated carbon | -108.2 | -104.9
- COC(CS)OC + ClCl = COC(CS)OCCl + Cl: chlorination of a saturated carbon | -131.8 | -128.4
- N#CCC(=O)C=CCC=O + CO = COC(O)CC=CC(=O)CC#N: addition of methanol to the carbonyl group | -56.6 | 0.9
- N#CCC(=O)C=CCC=O + O = N#CCC(=O)C(O)CCC=O: addition of water to the C=C bond | -45.1 | 6.5
- N#CCC(=O)C=CCC=O + ClCl = N#CC(Cl)C(=O)C=CCC=O + Cl: chlorination of a saturated carbon | -86.6 | -84.6
- N#CCC(=O)C=CCC=O + [H][H] = N#CCC(O)C=CCC=O: hydrogenation of the C=O bond | -65.4 | -29.1
- N#CCC(=O)C=CCC=O + C = CC#N + CC(=O)C=CCC=O: exchange of groups with methane | -6.9 | -13.1
- N#CCC(=O)C=CCC=O + C#N = N#CCC(=O)C=CCC(O)C#N: addition of hydrogen cyanide to the carbonyl group | -60.0 | -8.3
- N#CCC(=O)C=CCC=O + Cl = N#CCC(=O)CC(Cl)CC=O: addition of hydrogen chloride to the C=C bond | -58.0 | -9.1
- N#CCC(=O)C=CCC=O + OO = N#CCC(=O)C=CCC(=O)O + O: oxidation of the C(=O)-H group with hydrogen peroxide | -370.5 | -364.5
- COC(CC(F)(F)F)(OC)c1ccc(C#N)cc1 + O[N+](=O)[O-] = COC(CC(F)(F)F)(OC)c1ccc(C#N)cc1[N+](=O)[O-] + O: nitration of the aromatic ring with nitric acid | -97.1 | -88.0
- COC(CC(F)(F)F)(OC)c1ccc(C#N)cc1 + C = CCC(F)(F)F + COC(OC)c1ccc(C#N)cc1: exchange of groups with methane | 9.9 | -5.6
- COC(CC(F)(F)F)(OC)c1ccc(C#N)cc1 + C = C#N + COC(CC(F)(F)F)(OC)c1ccc(C)cc1: exchange of groups with methane | 36.5 | 31.5
- COC(CC(F)(F)F)(OC)c1ccc(C#N)cc1 + O[N+](=O)[O-] = COC(CC(F)(F)F)(OC)c1ccc(C#N)c([N+](=O)[O-])c1 + O: nitration of the aromatic ring with nitric acid | -98.8 | -91.0
- COC(CC(F)(F)F)(OC)c1ccc(C#N)cc1 + ClCl = COC(CC(F)(F)F)(OCCl)c1ccc(C#N)cc1 + Cl: chlorination of a saturated carbon | -121.4 | -117.6
- COC(CC(F)(F)F)(OC)c1ccc(C#N)cc1 + ClCl = COC(OC)(c1ccc(C#N)cc1)C(Cl)C(F)(F)F + Cl: chlorination of a saturated carbon | -90.3 | -84.8
- COC(CC(F)(F)F)(OC)c1ccc(C#N)cc1 + ClCl = COC(CC(F)(F)F)(OC)c1ccc(C#N)c(Cl)c1 + Cl: chlorination of the aromatic ring | -114.1 | -110.6
- COC(CC(F)(F)F)(OC)c1ccc(C#N)cc1 + O = COC(CC(F)(F)F)(OC)c1ccc(C(N)=O)cc1: addition of water to the C≡N bond | -72.0 | -23.8
- O=CCNC(=O)OCC(F)(F)F + O = O=C(NCC(O)O)OCC(F)(F)F: hydration of the carbonyl group | -36.3 | 14.3
- O=CCNC(=O)OCC(F)(F)F + O = NCC=O + O=C(O)OCC(F)(F)F: hydrolysis of the C(=O)-N bond | 39.5 | 32.2
- O=CCNC(=O)OCC(F)(F)F + O = O=CCNC(=O)O + OCC(F)(F)F: hydrolysis of the C(=O)-O bond | 5.8 | -1.3
- O=CCNC(=O)OCC(F)(F)F + CN = CN=CCNC(=O)OCC(F)(F)F + O: imine formation with methylamine | -27.2 | -20.7
- O=CCNC(=O)OCC(F)(F)F + ClCl = O=CC(Cl)NC(=O)OCC(F)(F)F + Cl: chlorination of a saturated carbon | -116.9 | -114.2
- O=CCNC(=O)OCC(F)(F)F + [H][H] = O=C(NCCO)OCC(F)(F)F: hydrogenation of the C=O bond | -76.6 | -40.2
- O=CCNC(=O)OCC(F)(F)F + C#N = N#CC(O)CNC(=O)OCC(F)(F)F: addition of hydrogen cyanide to the carbonyl group | -59.3 | -9.8
- O=CCNC(=O)OCC(F)(F)F + NO = O=C(NCC=NO)OCC(F)(F)F + O: oxime formation | -51.3 | -46.0
- O=C(c1ccccc1CCO)C1CCC2CNCNC2CC1 + ClCl = O=C(c1ccccc1CCO)C1CCC2NCNCC2C(Cl)C1 + Cl: chlorination of a saturated carbon | -92.9 | -91.2
- O=C(c1ccccc1CCO)C1CCC2CNCNC2CC1 + NO = OCCc1ccccc1C(=NO)C1CCC2CNCNC2CC1 + O: oxime formation | -32.3 | -27.1
- O=C(c1ccccc1CCO)C1CCC2CNCNC2CC1 + O = OCCc1ccccc1C(O)(O)C1CCC2CNCNC2CC1: hydration of the carbonyl group | -3.8 | 50.0
- O=C(c1ccccc1CCO)C1CCC2CNCNC2CC1 + CN = CN=C(c1ccccc1CCO)C1CCC2CNCNC2CC1 + O: imine formation with methylamine | 9.5 | 12.0
- O=C(c1ccccc1CCO)C1CCC2CNCNC2CC1 + C#N = N#CC(O)(c1ccccc1CCO)C1CCC2CNCNC2CC1: addition of hydrogen cyanide to the carbonyl group | -23.1 | 24.4
- O=C(c1ccccc1CCO)C1CCC2CNCNC2CC1 + O[N+](=O)[O-] = O=C(c1c(CCO)cccc1[N+](=O)[O-])C1CCC2CNCNC2CC1 + O: nitration of the aromatic ring with nitric acid | -107.2 | -102.6
- O=C(c1ccccc1CCO)C1CCC2CNCNC2CC1 + [H][H] = OCCc1ccccc1C(O)C1CCC2CNCNC2CC1: hydrogenation of the C=O bond | -33.1 | 6.6
- O=C(c1ccccc1CCO)C1CCC2CNCNC2CC1 = C=Cc1ccccc1C(=O)C1CCC2CNCNC2CC1 + O: loss of water | 42.1 | -7.8
- N#Cc1ccc(CCO[N+](=O)[O-])cc1 + O[N+](=O)[O-] = N#Cc1ccc(CCO[N+](=O)[O-])c([N+](=O)[O-])c1 + O: nitration of the aromatic ring with nitric acid | -109.0 | -100.1
- N#Cc1ccc(CCO[N+](=O)[O-])cc1 + ClCl = N#Cc1ccc(CC(Cl)O[N+](=O)[O-])cc1 + Cl: chlorination of a saturated carbon | -123.4 | -120.6
- N#Cc1ccc(CCO[N+](=O)[O-])cc1 + O = NC(=O)c1ccc(CCO[N+](=O)[O-])cc1: addition of water to the C≡N bond | -74.6 | -26.7
- N#Cc1ccc(CCO[N+](=O)[O-])cc1 + O = N#Cc1ccc(CCO)cc1 + O[N+](=O)[O-]: hydrolysis of the nitrate | 20.3 | 12.9
- N#Cc1ccc(CCO[N+](=O)[O-])cc1 + O[N+](=O)[O-] = N#Cc1ccc(CCO[N+](=O)[O-])cc1[N+](=O)[O-] + O: nitration of the aromatic ring with nitric acid | -97.1 | -89.9
- N#Cc1ccc(CCO[N+](=O)[O-])cc1 + ClCl = N#Cc1ccc(CCO[N+](=O)[O-])cc1Cl + Cl: chlorination of the aromatic ring | -113.2 | -110.2
- N#Cc1ccc(CCO[N+](=O)[O-])cc1 + ClCl = N#Cc1ccc(C(Cl)CO[N+](=O)[O-])cc1 + Cl: chlorination of a saturated carbon | -114.0 | -110.8
- N#Cc1ccc(CCO[N+](=O)[O-])cc1 + C = CCc1ccc(C#N)cc1 + CO[N+](=O)[O-]: exchange of groups with methane | 18.0 | 6.7
- FC(F)CBc1cccs1 + ClCl = FC(F)CBc1ccc(Cl)s1 + Cl: chlorination of the aromatic ring | -106.9 | -104.9
- FC(F)CBc1cccs1 + ClCl = FC(F)(Cl)CBc1cccs1 + Cl: chlorination of a saturated carbon | -126.8 | -122.5
- FC(F)CBc1cccs1 + ClCl = FC(F)CBc1sccc1Cl + Cl: chlorination of the aromatic ring | -114.5 | -111.8
- FC(F)CBc1cccs1 + C = CCBc1cccs1 + FCF: exchange of groups with methane | 47.8 | 39.4
- FC(F)CBc1cccs1 + O[N+](=O)[O-] = O=[N+]([O-])c1ccsc1BCC(F)F + O: nitration of the aromatic ring with nitric acid | -100.4 | -94.0
- FC(F)CBc1cccs1 + O[N+](=O)[O-] = O=[N+]([O-])c1csc(BCC(F)F)c1 + O: nitration of the aromatic ring with nitric acid | -114.4 | -108.2
- FC(F)CBc1cccs1 + C = CBc1cccs1 + CC(F)F: exchange of groups with methane | 4.3 | -5.8
- FC(F)CBc1cccs1 + ClCl = FC(F)C(Cl)Bc1cccs1 + Cl: chlorination of a saturated carbon | -107.0 | -104.3
- CN(C)c1ccc(OS(=O)(=O)O)o1 + ClCl = CN(CCl)c1ccc(OS(=O)(=O)O)o1 + Cl: chlorination of a saturated carbon | -134.9 | -131.3
- CN(C)c1ccc(OS(=O)(=O)O)o1 + ClCl = CN(C)c1oc(OS(=O)(=O)O)cc1Cl + Cl: chlorination of the aromatic ring | -101.7 | -100.4
- CN(C)c1ccc(OS(=O)(=O)O)o1 + O = CN(C)c1ccc(O)o1 + O=S(=O)(O)O: hydrolysis of the sulfonate or sulfate | -6.3 | -12.9
- CN(C)c1ccc(OS(=O)(=O)O)o1 + O[N+](=O)[O-] = CN(C)c1cc([N+](=O)[O-])c(OS(=O)(=O)O)o1 + O: nitration of the aromatic ring with nitric acid | -128.7 | -119.4
- CN(C)c1ccc(OS(=O)(=O)O)o1 + ClCl = CN(C)c1cc(Cl)c(OS(=O)(=O)O)o1 + Cl: chlorination of the aromatic ring | -110.1 | -107.3
- CN(C)c1ccc(OS(=O)(=O)O)o1 + O[N+](=O)[O-] = CN(C)c1oc(OS(=O)(=O)O)cc1[N+](=O)[O-] + O: nitration of the aromatic ring with nitric acid | -105.6 | -102.1
- C=Cc1nc(C(C)=O)co1 + [H][H] = CCc1nc(C(C)=O)co1: hydrogenation of the C=C bond | -121.8 | -87.2
- C=Cc1nc(C(C)=O)co1 + CO = C=Cc1nc(C(C)(O)OC)co1: addition of methanol to the carbonyl group | -29.6 | 26.2
- C=Cc1nc(C(C)=O)co1 + Br = CC(=O)c1coc(CCBr)n1: addition of hydrogen bromide to the C=C bond | -59.4 | -14.2
- C=Cc1nc(C(C)=O)co1 + Cl = CC(=O)c1coc(C(C)Cl)n1: addition of hydrogen chloride to the C=C bond | -50.1 | -5.7
- C=Cc1nc(C(C)=O)co1 + C#N = C=Cc1nc(C(C)(O)C#N)co1: addition of hydrogen cyanide to the carbonyl group | -31.8 | 16.6
- C=Cc1nc(C(C)=O)co1 + O[N+](=O)[O-] = C=Cc1nc(C(C)=O)c([N+](=O)[O-])o1 + O: nitration of the aromatic ring with nitric acid | -68.8 | -63.4
- C=Cc1nc(C(C)=O)co1 + Cl = CC(=O)c1coc(CCCl)n1: addition of hydrogen chloride to the C=C bond | -49.9 | -5.3
- C=Cc1nc(C(C)=O)co1 + O = C=Cc1nc(C(C)(O)O)co1: hydration of the carbonyl group | -11.2 | 38.5
- NCC1CNCOC1 + ClCl = NCC1(Cl)CNCOC1 + Cl: chlorination of a saturated carbon | -143.2 | -138.5
- NCC1CNCOC1 + ClCl = NCC1CNCOC1Cl + Cl: chlorination of a saturated carbon | -132.0 | -128.0
- NCC1CNCOC1 + C = CC1CNCOC1 + CN: exchange of groups with methane | 15.1 | 7.1
- CCc1ccc(C(=O)OC)nn1 + ClCl = CCc1nnc(C(=O)OC)cc1Cl + Cl: chlorination of the aromatic ring | -119.2 | -115.8
- CCc1ccc(C(=O)OC)nn1 + O = CCc1ccc(C(=O)O)nn1 + CO: hydrolysis of the C(=O)-O bond | 6.1 | 2.7
- CCc1ccc(C(=O)OC)nn1 + O[N+](=O)[O-] = CCc1nnc(C(=O)OC)cc1[N+](=O)[O-] + O: nitration of the aromatic ring with nitric acid | -98.8 | -91.3
- CCc1ccc(C(=O)OC)nn1 + C = CC + COC(=O)c1ccc(C)nn1: exchange of groups with methane | 10.9 | 5.4
- CCc1ccc(C(=O)OC)nn1 + ClCl = CCc1ccc(C(=O)OCCl)nn1 + Cl: chlorination of a saturated carbon | -116.0 | -112.1
- CCc1ccc(C(=O)OC)nn1 + ClCl = COC(=O)c1ccc(CCCl)nn1 + Cl: chlorination of a saturated carbon | -120.4 | -116.4
- CCc1ccc(C(=O)OC)nn1 + O[N+](=O)[O-] = CCc1cc([N+](=O)[O-])c(C(=O)OC)nn1 + O: nitration of the aromatic ring with nitric acid | -86.3 | -80.3
- CCc1ccc(C(=O)OC)nn1 + ClCl = CCc1cc(Cl)c(C(=O)OC)nn1 + Cl: chlorination of the aromatic ring | -101.5 | -99.4
- COC(=O)c1c(C)cccc1O + ClCl = Cc1cccc(O)c1C(=O)OCCl + Cl: chlorination of a saturated carbon | -110.9 | -109.0
- COC(=O)c1c(C)cccc1O + O = CO + Cc1cccc(O)c1C(=O)O: hydrolysis of the C(=O)-O bond | 20.6 | 15.0
- COC(=O)c1c(C)cccc1O + O[N+](=O)[O-] = COC(=O)c1c(C)cc([N+](=O)[O-])cc1O + O: nitration of the aromatic ring with nitric acid | -122.3 | -116.5
- COC(=O)c1c(C)cccc1O + ClCl = COC(=O)c1c(O)ccc(Cl)c1C + Cl: chlorination of the aromatic ring | -113.8 | -112.5
- COC(=O)c1c(C)cccc1O + ClCl = COC(=O)c1c(C)ccc(Cl)c1O + Cl: chlorination of the aromatic ring | -113.4 | -110.9
- COC(=O)c1c(C)cccc1O + C = COC=O + Cc1cccc(O)c1C: exchange of groups with methane | 53.4 | 37.2
- COC(=O)c1c(C)cccc1O + O[N+](=O)[O-] = COC(=O)c1c(O)ccc([N+](=O)[O-])c1C + O: nitration of the aromatic ring with nitric acid | -109.9 | -104.0
- COC(=O)c1c(C)cccc1O + ClCl = COC(=O)c1c(O)cccc1CCl + Cl: chlorination of a saturated carbon | -111.8 | -109.7